Isomers, computed (gas phase, 298.15 K)

**C10H18N6OS (±0.3 kcal/mol)**

isomer: enthalpy above the lowest of these (kcal/mol)
Cc1nnc(CS[C@@H]2CN[C@@H](O)N2)c(NN)c1C: 0.0
Cc1nnc(CS[C@@H]2CN[C@H](O)N2)c(NN)c1C: 1.0

**C10H12N2OS (±0.6 kcal/mol)**

CSc1cncc2c1[C@@H](NC(C)=O)C2: 7.3
OCCc1ncc2c(n1)S[C@@H]1CC[C@H]21: 1.9
C#CCc1c(SC)cnnc1OCC: 57.5
CNc1cccc(SCCO)c1C#N: 0.0

**C5H7FO3 (±0.4 kcal/mol)**

O=C(O)[C@@H]1CO[C@@H](F)C1: 1.7
CC(=O)O/C=C/[C@@H](O)F: 18.4
COC(=O)CC(=O)CF: 16.5
O=C(O)CO/C=C/CF: 29.0
CC(=O)COC(=O)CF: 16.6
O=C(O)CCC(=O)CF: 3.3
COCC(=O)C(=O)CF: 45.5
CC(=O)[C@@H](F)CC(=O)O: 0.0
COCC(=O)/C=C(\O)F: 27.8
O=C(/C=C(\O)F)CCO: 15.0
COC(=O)[C@@H]1O[C@H]1CF: 43.1
O=C(O)[C@@H]1C[C@H](F)CO1: 10.2

**C8H12OSi (±0.2 kcal/mol)**

C=C/C=C(\C(=C)C)C(=O)[SiH3]: 0.0
C=C/C=C(/C(=C)C)C(=O)[SiH3]: 1.4

**C15H20F3N3O2 (±0.3 kcal/mol)**

Oc1cnnc(OC(F)(F)F)c1CCC[C@@H]1N[C@@H]2CCCC[C@@H]12: 3.6
Oc1cnnc(OC(F)(F)F)c1CCC[C@@H]1N[C@H]2CCCC[C@@H]21: 7.9
Oc1cnnc(OC(F)(F)F)c1CCC[C@@H]1N[C@H]2CCCC[C@H]21: 0.0
Oc1cnnc(OC(F)(F)F)c1CCC[C@@H]1N[C@@H]2CCCC[C@H]12: 0.2

**C15H16N4S (±0.3 kcal/mol)**

Cc1n[nH]c2c1[C@@H](C#C[C@H]1Cc3csnc3C1)CNC2: 0.9
Cc1n[nH]c2c1[C@@H](C#C[C@@H]1Cc3csnc3C1)CNC2: 0.0